Acidities, computed (gas phase, 298.15 K, ±2 kJ/mol)

**NC(=O)c1ccc2ccc(C(F)(F)F)nc2c1**

ion formed	atom	deprotonation enthalpy (kJ/mol)
[NH-]C(=O)c1ccc2ccc(C(F)(F)F)nc2c1	N	1448.2

**CC(=O)Nc1cnc(S(C)(=O)=O)cn1**

ion formed	atom	deprotonation enthalpy (kJ/mol)
CC(=O)[N-]c1cnc(S(C)(=O)=O)cn1	N	1393.0
[CH2-]C(=O)Nc1cnc(S(C)(=O)=O)cn1	C	1462.2
[CH2-]S(=O)(=O)c1cnc(NC(C)=O)cn1	C	1504.2

**N#CC=CCC=O**

ion formed	atom	deprotonation enthalpy (kJ/mol)
N#CC=C[CH-]C=O	C	1384.6

**Fc1cncc(S)c1**

ion formed	atom	deprotonation enthalpy (kJ/mol)
Fc1cncc([S-])c1	S	1379.3

**COC(=O)CCc1ccccc1**

ion formed	atom	deprotonation enthalpy (kJ/mol)
COC(=O)[CH-]Cc1ccccc1	C	1535.2

**CCc1c(C(F)F)ccc2c1C(F)CC(C)C(S)C2**

ion formed	atom	deprotonation enthalpy (kJ/mol)
CCc1c(C(F)F)ccc2c1C(F)CC(C)C([S-])C2	S	1442.4

**CC(C)(C)COC(=O)OCC=O**

ion formed	atom	deprotonation enthalpy (kJ/mol)
CC(C)(C)COC(=O)O[CH-]C=O	C	1479.4

**Cc1ccc(C=CC=CN)cc1**

ion formed	atom	deprotonation enthalpy (kJ/mol)
Cc1ccc(C=CC=C[NH-])cc1	N	1480.3

**Fc1nc2ccccc2[nH]1**

ion formed	atom	deprotonation enthalpy (kJ/mol)
Fc1nc2ccccc2[n-]1	N	1387.1

**OB(O)n1cccc1Br**

ion formed	atom	deprotonation enthalpy (kJ/mol)
[O-]B(O)n1cccc1Br	O	1421.8

**NC1CNCO1**

ion formed	atom	deprotonation enthalpy (kJ/mol)
NC1C[N-]CO1	N	1587.5